**Reaction thermochemistry (calculated, gas phase, 298.15 K, ±0.7 kcal/mol)**

reaction                                                                                                          type                                             reaction enthalpy (kcal/mol)
CN(C)c1ccc(C(C)(C)C)[nH]1 + ClCl (chlorine) -> CN(CCl)c1ccc(C(C)(C)C)[nH]1 + Cl (hydrogen chloride)               chlorination of a saturated carbon               -34.8
CN(C)c1ccc(C(C)(C)C)[nH]1 + O[N+](=O)[O-] (nitric acid) -> CN(C)c1cc([N+](=O)[O-])c(C(C)(C)C)[nH]1 + O (water)    nitration of the aromatic ring with nitric acid  -30.8
CN(C)c1ccc(C(C)(C)C)[nH]1 + ClCl (chlorine) -> CN(C)c1ccc(C(C)(C)CCl)[nH]1 + Cl (hydrogen chloride)               chlorination of a saturated carbon               -29.6
CN(C)c1ccc(C(C)(C)C)[nH]1 + ClCl (chlorine) -> CN(C)c1[nH]c(C(C)(C)C)cc1Cl + Cl (hydrogen chloride)               chlorination of the aromatic ring                -27.8
CN(C)c1ccc(C(F)(F)F)[nH]1 + ClCl (chlorine) -> CN(CCl)c1ccc(C(F)(F)F)[nH]1 + Cl (hydrogen chloride)               chlorination of a saturated carbon               -32.6
CN(C)c1ccc(C(F)(F)F)[nH]1 + ClCl (chlorine) -> CN(C)c1[nH]c(C(F)(F)F)cc1Cl + Cl (hydrogen chloride)               chlorination of the aromatic ring                -25.9
CN(C)c1ccc(C(F)(F)F)[nH]1 + C (methane) -> Cc1ccc(N(C)C)[nH]1 + FC(F)F (fluoroform)                               exchange of groups with methane                  5.6
CN(C)c1ccc(C(F)(F)F)[nH]1 + O[N+](=O)[O-] (nitric acid) -> CN(C)c1cc([N+](=O)[O-])c(C(F)(F)F)[nH]1 + O (water)    nitration of the aromatic ring with nitric acid  -26.4
CN(C)c1ccc(CN)[nH]1 + ClCl (chlorine) -> CN(C)c1cc(Cl)c(CN)[nH]1 + Cl (hydrogen chloride)                         chlorination of the aromatic ring                -29.0
CN(C)c1ccc(CN)[nH]1 + ClCl (chlorine) -> CN(C)c1[nH]c(CN)cc1Cl + Cl (hydrogen chloride)                           chlorination of the aromatic ring                -27.7
CN(C)c1ccc(CN)[nH]1 + O[N+](=O)[O-] (nitric acid) -> CN(C)c1cc([N+](=O)[O-])c(CN)[nH]1 + O (water)                nitration of the aromatic ring with nitric acid  -34.3
CN(C)c1ccc(CN)[nH]1 + C (methane) -> CN (methylamine) + Cc1ccc(N(C)C)[nH]1                                        exchange of groups with methane                  5.5
CN(C)c1ccc(Cc2ccccc2)[nH]1 + ClCl (chlorine) -> CN(C)c1ccc(Cc2ccc(Cl)cc2)[nH]1 + Cl (hydrogen chloride)           chlorination of the aromatic ring                -29.5
CN(C)c1ccc(Cc2ccccc2)[nH]1 + ClCl (chlorine) -> CN(C)c1ccc(Cc2cccc(Cl)c2)[nH]1 + Cl (hydrogen chloride)           chlorination of the aromatic ring                -29.7
CN(C)c1ccc(Cc2ccccc2)[nH]1 + O[N+](=O)[O-] (nitric acid) -> CN(C)c1ccc(Cc2ccc([N+](=O)[O-])cc2)[nH]1 + O (water)  nitration of the aromatic ring with nitric acid  -31.1
CN(C)c1ccc(Cc2ccccc2)[nH]1 + C (methane) -> Cc1ccc(N(C)C)[nH]1 + Cc1ccccc1 (toluene)                              exchange of groups with methane                  3.4
CN(C)c1ccc(Cl)[nH]1 + ClCl (chlorine) -> CN(C)c1[nH]c(Cl)cc1Cl + Cl (hydrogen chloride)                           chlorination of the aromatic ring                -26.8
CN(C)c1ccc(Cl)[nH]1 + O[N+](=O)[O-] (nitric acid) -> CN(C)c1[nH]c(Cl)cc1[N+](=O)[O-] + O (water)                  nitration of the aromatic ring with nitric acid  -29.7
CN(C)c1ccc(Cl)[nH]1 + O[N+](=O)[O-] (nitric acid) -> CN(C)c1cc([N+](=O)[O-])c(Cl)[nH]1 + O (water)                nitration of the aromatic ring with nitric acid  -28.6
CN(C)c1ccc(Cl)[nH]1 + ClCl (chlorine) -> CN(C)c1cc(Cl)c(Cl)[nH]1 + Cl (hydrogen chloride)                         chlorination of the aromatic ring                -26.8
CN(C)c1ccc(P(C)C)[nH]1 + ClCl (chlorine) -> CN(CCl)c1ccc(P(C)C)[nH]1 + Cl (hydrogen chloride)                     chlorination of a saturated carbon               -33.7
CN(C)c1ccc(P(C)C)[nH]1 + O[N+](=O)[O-] (nitric acid) -> CN(C)c1[nH]c(P(C)C)cc1[N+](=O)[O-] + O (water)            nitration of the aromatic ring with nitric acid  -30.9
CN(C)c1ccc(P(C)C)[nH]1 + ClCl (chlorine) -> CN(C)c1[nH]c(P(C)C)cc1Cl + Cl (hydrogen chloride)                     chlorination of the aromatic ring                -27.5
CN(C)c1ccc(P(C)C)[nH]1 + ClCl (chlorine) -> CN(C)c1ccc(P(C)CCl)[nH]1 + Cl (hydrogen chloride)                     chlorination of a saturated carbon               -29.0
CN(C)c1ccc[nH]1 + O[N+](=O)[O-] (nitric acid) -> CN(C)c1[nH]ccc1[N+](=O)[O-] + O (water)                          nitration of the aromatic ring with nitric acid  -31.1
CN(C)c1ccc[nH]1 + ClCl (chlorine) -> CN(C)c1ccc(Cl)[nH]1 + Cl (hydrogen chloride)                                 chlorination of the aromatic ring                -27.3
CN(C)c1ccc[nH]1 + ClCl (chlorine) -> CN(C)c1[nH]ccc1Cl + Cl (hydrogen chloride)                                   chlorination of the aromatic ring                -27.5
CN(C)c1ccc[nH]1 + ClCl (chlorine) -> CN(CCl)c1ccc[nH]1 + Cl (hydrogen chloride)                                   chlorination of a saturated carbon               -34.3
COC(=O)c1ccc(Br)[nH]1 + ClCl (chlorine) -> COC(=O)c1cc(Cl)c(Br)[nH]1 + Cl (hydrogen chloride)                     chlorination of the aromatic ring                -26.1
COC(=O)c1ccc(Br)[nH]1 + ClCl (chlorine) -> O=C(OCCl)c1ccc(Br)[nH]1 + Cl (hydrogen chloride)                       chlorination of a saturated carbon               -28.1
COC(=O)c1ccc(Br)[nH]1 + O[N+](=O)[O-] (nitric acid) -> COC(=O)c1[nH]c(Br)cc1[N+](=O)[O-] + O (water)              nitration of the aromatic ring with nitric acid  -22.3
COC(=O)c1ccc(Br)[nH]1 + ClCl (chlorine) -> COC(=O)c1[nH]c(Br)cc1Cl + Cl (hydrogen chloride)                       chlorination of the aromatic ring                -25.2